Computed conformers (isolated molecules, atoms numbered as in the SMILES, hydrogens last, machine-learned potential, ±0.4 kJ/mol)

CO[C@H](Br)CCCC#N

conformer	shape	ΔE (kJ/mol)
1	C1-O2-C3-Br4 -70°; O2-C3-C5-C6 53°; C3-C5-C6-C7 178°; C5-C6-C7-C8 60°	0.00
2	C1-O2-C3-Br4 -73°; O2-C3-C5-C6 -57°; C3-C5-C6-C7 -67°; C5-C6-C7-C8 73°	0.26
3	C1-O2-C3-Br4 -70°; O2-C3-C5-C6 -62°; C3-C5-C6-C7 -177°; C5-C6-C7-C8 63°	2.03
4	C1-O2-C3-Br4 -69°; O2-C3-C5-C6 -54°; C3-C5-C6-C7 -55°; C5-C6-C7-C8 -54°	2.78
5	C1-O2-C3-Br4 -69°; O2-C3-C5-C6 54°; C3-C5-C6-C7 179°; C5-C6-C7-C8 179°	3.31

19
CO[C@H](Br)CCCC#N conformer 1, 0.00 kJ/mol
C 0.37 1.78 2.54
O 0.08 0.84 1.51
C 0.74 1.07 0.34
Br 0.05 2.72 -0.58
C 0.59 -0.12 -0.58
C -0.86 -0.53 -0.80
C -0.98 -1.70 -1.78
C -0.27 -2.89 -1.29
N 0.31 -3.80 -0.89
H 1.44 1.84 2.71
H -0.01 2.76 2.27
H -0.13 1.42 3.43
H 1.79 1.33 0.50
H 1.07 0.12 -1.53
H 1.13 -0.95 -0.12
H -1.32 -0.79 0.15
H -1.42 0.31 -1.21
H -0.57 -1.43 -2.75
H -2.02 -1.97 -1.93

19
CO[C@H](Br)CCCC#N conformer 2, 0.26 kJ/mol
C 2.10 -1.26 0.81
O 1.38 -0.04 0.69
C 0.95 0.23 -0.57
Br 2.48 0.78 -1.76
C -0.04 1.37 -0.55
C -1.24 1.12 0.36
C -2.17 -0.01 -0.10
C -1.61 -1.35 0.09
N -1.15 -2.40 0.25
H 3.02 -1.21 0.23
H 2.33 -1.38 1.87
H 1.49 -2.09 0.47
H 0.59 -0.66 -1.08
H -0.36 1.57 -1.57
H 0.49 2.26 -0.20
H -1.83 2.03 0.39
H -0.90 0.91 1.37
H -2.42 0.11 -1.16
H -3.11 0.03 0.45

19
CO[C@H](Br)CCCC#N conformer 3, 2.03 kJ/mol
C -0.32 2.15 -2.25
O -0.59 1.00 -1.47
C 0.53 0.26 -1.16
Br 1.26 -0.66 -2.77
C 0.17 -0.78 -0.13
C -0.32 -0.14 1.16
C -0.63 -1.19 2.24
C 0.56 -1.93 2.63
N 1.53 -2.50 2.92
H 0.03 1.87 -3.24
H -1.25 2.70 -2.33
H 0.43 2.78 -1.76
H 1.36 0.89 -0.85
H 1.05 -1.40 0.06
H -0.60 -1.43 -0.55
H -1.23 0.43 0.96
H 0.43 0.55 1.54
H -1.38 -1.90 1.88
H -1.04 -0.71 3.13

19
CO[C@H](Br)CCCC#N conformer 4, 2.78 kJ/mol
C -2.15 -1.39 0.89
O -1.05 -1.23 -0.00
C -0.95 0.01 -0.56
Br -2.43 0.37 -1.84
C 0.36 0.13 -1.31
C 1.57 -0.21 -0.44
C 1.66 0.59 0.86
C 1.61 2.04 0.62
N 1.55 3.17 0.39
H -3.09 -1.31 0.34
H -2.12 -0.62 1.67
H -2.05 -2.37 1.33
H -1.09 0.80 0.18
H 0.44 1.15 -1.69
H 0.33 -0.54 -2.16
H 2.47 -0.04 -1.03
H 1.54 -1.27 -0.17
H 2.58 0.37 1.38
H 0.84 0.33 1.53

C=CCC(=O)O/N=C\COC

conformer	shape	ΔE (kJ/mol)
1	C1-C2-C3-C4 -129°; C2-C3-C4-O5 -2°; C3-C4-O6-N7 -1°; C4-O6-N7-C8 178°; N7-C8-C9-O10 -178°	0.00
2	C1-C2-C3-C4 -129°; C2-C3-C4-O5 -15°; C3-C4-O6-N7 -180°; C4-O6-N7-C8 -174°; N7-C8-C9-O10 171°	6.46
3	C1-C2-C3-C4 -120°; C2-C3-C4-O5 -89°; C3-C4-O6-N7 -178°; C4-O6-N7-C8 174°; N7-C8-C9-O10 176°	7.71
4	C1-C2-C3-C4 -120°; C2-C3-C4-O5 -81°; C3-C4-O6-N7 -177°; C4-O6-N7-C8 172°; N7-C8-C9-O10 -109°	9.91

COC(=O)COc1cccc(C(=O)O)c1

conformer	shape	ΔE (kJ/mol)
1	C1-O2-C3-O4 -3°; O2-C3-C5-O6 -16°; C3-C5-O6-C7 -70°; C5-O6-C7-C8 -179°; C10-C11-C12-O13 -179°	0.00
2	C1-O2-C3-O4 -1°; O2-C3-C5-O6 173°; C3-C5-O6-C7 -73°; C5-O6-C7-C8 180°; C10-C11-C12-O13 0°	0.29
3	C1-O2-C3-O4 -3°; O2-C3-C5-O6 -20°; C3-C5-O6-C7 -69°; C5-O6-C7-C8 -180°; C10-C11-C12-O13 0°	0.36
4	C1-O2-C3-O4 2°; O2-C3-C5-O6 24°; C3-C5-O6-C7 68°; C5-O6-C7-C8 2°; C10-C11-C12-O13 -1°	1.50
5	C1-O2-C3-O4 1°; O2-C3-C5-O6 -176°; C3-C5-O6-C7 74°; C5-O6-C7-C8 -1°; C10-C11-C12-O13 179°	2.80

Cc1ccc(CSSCC2CC2)cc1

conformer	shape	ΔE (kJ/mol)
1	C4-C5-C6-S7 -75°; C5-C6-S7-S8 -57°; C6-S7-S8-C9 90°; S7-S8-C9-C10 178°; S8-C9-C10-C11 148°	0.00
2	C4-C5-C6-S7 -103°; C5-C6-S7-S8 62°; C6-S7-S8-C9 -89°; S7-S8-C9-C10 -66°; S8-C9-C10-C11 163°	1.97
3	C4-C5-C6-S7 -103°; C5-C6-S7-S8 59°; C6-S7-S8-C9 -90°; S7-S8-C9-C10 -63°; S8-C9-C10-C11 -151°	3.35
4	C4-C5-C6-S7 100°; C5-C6-S7-S8 -58°; C6-S7-S8-C9 89°; S7-S8-C9-C10 -178°; S8-C9-C10-C11 -80°	3.54
5	C4-C5-C6-S7 69°; C5-C6-S7-S8 61°; C6-S7-S8-C9 -87°; S7-S8-C9-C10 -54°; S8-C9-C10-C11 -149°	3.77

C=CC/C=C/CC1CC1

conformer	shape	ΔE (kJ/mol)
1	C1-C2-C3-C4 -116°; C2-C3-C4-C5 -115°; C4-C5-C6-C7 -118°; C5-C6-C7-C8 -154°	0.00
2	C1-C2-C3-C4 -117°; C2-C3-C4-C5 -118°; C4-C5-C6-C7 118°; C5-C6-C7-C8 84°	0.10
3	C1-C2-C3-C4 11°; C2-C3-C4-C5 -115°; C4-C5-C6-C7 -118°; C5-C6-C7-C8 -153°	0.59
4	C1-C2-C3-C4 -10°; C2-C3-C4-C5 118°; C4-C5-C6-C7 -119°; C5-C6-C7-C8 -153°	0.74
5	C1-C2-C3-C4 -118°; C2-C3-C4-C5 -117°; C4-C5-C6-C7 -4°; C5-C6-C7-C8 84°	0.88

C=CC/C=C\CC1CC1

conformer	shape	ΔE (kJ/mol)
1	C1-C2-C3-C4 -10°; C2-C3-C4-C5 111°; C4-C5-C6-C7 -112°; C5-C6-C7-C8 154°	0.00
2	C1-C2-C3-C4 9°; C2-C3-C4-C5 -107°; C4-C5-C6-C7 115°; C5-C6-C7-C8 153°	0.67
3	C1-C2-C3-C4 -116°; C2-C3-C4-C5 -117°; C4-C5-C6-C7 108°; C5-C6-C7-C8 -86°	1.26
4	C1-C2-C3-C4 -117°; C2-C3-C4-C5 -115°; C4-C5-C6-C7 -116°; C5-C6-C7-C8 -81°	1.29
5	C1-C2-C3-C4 9°; C2-C3-C4-C5 -106°; C4-C5-C6-C7 -105°; C5-C6-C7-C8 -153°	1.41